Proton affinities, computed (isolated molecules, 298.15 K, ±0.5 kcal/mol)

**Oc1cccc2cc(F)[nH]c12**

ion formed: atom; proton affinity (kcal/mol)
- [OH2+]c1cccc2cc(F)[nH]c12: O; 175.5

**c1cc2cscc2nn1**

- c1cc2cscc2n[nH+]1: N; 225.8
- c1cc2cscc2[nH+]n1: N; 222.7

**CC(C)(C)COC(=O)NCCl**

- CC(C)(C)COC(=[OH+])NCCl: O; 203.7
- CC(C)(C)C[OH+]C(=O)NCCl: O; 179.2

**CC(C)c1nnno1**

- CC(C)c1[nH+]nno1: N; 197.2
- CC(C)c1n[nH+]no1: N; 187.9
- CC(C)c1nn[nH+]o1: N; 177.5